Calculated bonds broken and formed (isolated molecules, 298.15 K, bond dissociation enthalpies in kJ/mol, machine-learned potential, ±3 kJ/mol)

CC(=O)Oc1ccc(C(C)(C)C)nn1 + Cl -> CCl + CC(=O)Oc1ccc(C(C)C)nn1; broken C-C in CC(=O)Oc1ccc(C(C)(C)C)nn1 320, Cl-H in Cl 431; formed C-Cl in CCl 350, C-H in CC(=O)Oc1ccc(C(C)C)nn1 363; ΔH 751 - 713 = 38 kJ/mol